**Enthalpies of isomers of C13H15N, computed (gas phase, 298.15 K, from a machine-learned potential, ±1 kJ/mol)**

isomer	enthalpy above the lowest of these (kJ/mol)
C(=C/[C@H]1C[C@H]1C1CC1)/c1ccncc1	6.0
C(=C\[C@H]1C[C@H]1C1CC1)/c1ccncc1	2.8
C(=C/[C@H]1C[C@@H]1C1CC1)/c1ccncc1	1.4
C(=C\[C@H]1C[C@@H]1C1CC1)/c1ccncc1	0.0